Calculated geometry and vibrations (isolated molecules, Å, at the energy minimum):

CCOc1ncnc(O[C@H](OC)S(C)(=O)=O)c1F, C9H13FN2O5S:

31
CCOc1ncnc(O[C@H](OC)S(C)(=O)=O)c1F C9H13FN2O5S
C -1.255 -4.255 -1.223
C 0.341 4.219 -0.911
H 1.101 3.366 3.156
H -2.948 -4.416 -2.532
S 1.711 3.583 -0.004
N 0.687 -0.475 1.217
O 2.730 3.155 -0.912
H 0.779 -2.187 2.344
H 1.847 1.621 1.311
C 0.300 0.022 0.049
H -0.513 2.753 3.584
O -0.009 2.455 1.653
C -1.974 -4.878 -2.390
O 2.026 4.486 1.065
H -1.397 -4.760 -3.304
H -1.820 -4.341 -0.297
H -0.477 4.397 -0.220
N -0.110 -2.615 0.544
C -0.307 -0.757 -0.917
H 0.689 5.152 -1.348
H 0.071 3.504 -1.681
C 0.463 -1.772 1.397
H 0.826 1.605 3.344
H -0.273 -4.697 -1.061
F -0.692 -0.244 -2.081
C 0.392 2.552 3.021
H -2.117 -5.941 -2.204
C -0.499 -2.105 -0.620
O 0.503 1.324 -0.241
C 1.013 2.111 0.802
O -1.087 -2.859 -1.540

Vibrational wavenumbers, cm⁻¹: 24, 37, 52, 60, 78, 93, 106, 135, 142, 163, 174, 190, 209, 228, 251, 258, 287, 307, 323, 340, 349, 357, 433, 458, 523, 537, 558, 568, 602, 673, 689, 730, 784, 792, 819, 872, 901, 926, 968, 977, 982, 1024, 1034, 1086, 1136, 1145, 1153, 1173, 1186, 1187, 1225, 1246, 1290, 1306, 1310, 1337, 1350, 1355, 1377, 1382, 1395, 1430, 1454, 1468, 1481, 1486, 1495, 1503, 1508, 1516, 1523, 1536, 1634, 1654, 3040, 3055, 3064, 3067, 3069, 3116, 3125, 3137, 3146, 3167, 3174, 3188, 3201
Zero-point energy: 147.1 kcal/mol
Entropy at 298.15 K (vibrations below 60 cm^-1 counted as 60): 588.4 J/(mol K)
Rotational constants (GHz): 0.930, 0.178, 0.160

CCOc1ncnc2c1C[C@](F)(C(=O)Nc1nsc(N)c1Cl)CO2, C13H13ClFN5O3S:

37
CCOc1ncnc2c1C[C@](F)(C(=O)Nc1nsc(N)c1Cl)CO2 C13H13ClFN5O3S
H -3.037 3.156 2.895
C -1.253 4.319 3.246
N 0.421 -0.306 -4.825
H -2.089 2.632 4.302
C 1.236 -0.293 2.543
H -1.187 4.689 2.224
C 1.284 -1.660 0.631
N -0.308 -3.777 -6.305
H 0.458 -2.339 0.853
C 0.250 -2.552 -4.250
F 1.803 0.348 -0.486
H -1.755 5.071 3.853
N 1.709 -0.115 3.777
H 2.056 -2.191 0.079
C 0.156 -1.064 -1.483
C -0.406 1.341 2.900
S 0.013 -1.054 -6.244
H 1.445 0.951 5.503
H -1.239 -0.287 0.551
C -2.034 3.027 3.292
C -0.298 0.261 0.603
O -0.859 -1.725 -1.466
C -0.071 -2.636 -5.582
H -0.250 4.172 3.639
H -0.463 1.235 0.141
H 1.584 -0.067 -2.535
N 0.026 1.537 4.136
O -1.448 2.034 2.429
C 1.075 0.792 4.499
H -0.545 -4.577 -5.739
N 0.901 -0.805 -2.596
Cl 0.394 -3.931 -3.247
C 0.510 -1.208 -3.878
O 1.903 -1.220 1.830
H -0.892 -3.677 -7.117
C 0.739 -0.504 -0.191
C 0.171 0.422 2.017

Vibrational wavenumbers, cm⁻¹: 15, 22, 32, 53, 65, 75, 93, 108, 123, 147, 168, 185, 194, 214, 235, 245, 254, 260, 282, 288, 293, 322, 330, 359, 396, 432, 449, 469, 501, 503, 527, 536, 541, 555, 577, 597, 607, 636, 667, 692, 708, 731, 752, 801, 812, 818, 826, 842, 866, 885, 904, 926, 974, 993, 1020, 1047, 1096, 1114, 1120, 1127, 1156, 1167, 1177, 1196, 1208, 1252, 1275, 1283, 1312, 1319, 1326, 1328, 1356, 1388, 1394, 1413, 1425, 1458, 1465, 1475, 1477, 1488, 1494, 1506, 1509, 1520, 1549, 1597, 1625, 1644, 1656, 1767, 3050, 3057, 3062, 3087, 3108, 3125, 3136, 3137, 3154, 3191, 3561, 3622, 3677
Zero-point energy: 169.5 kcal/mol
Entropy at 298.15 K (vibrations below 60 cm^-1 counted as 60): 649.9 J/(mol K)
Rotational constants (GHz): 0.491, 0.087, 0.079

CCOc1ncnc2nccnc12, C8H8N4O:

21
CCOc1ncnc2nccnc12 C8H8N4O
H -3.755 0.018 -0.790
H 2.084 2.941 -0.462
H 0.783 -3.307 2.066
N 0.333 -1.625 0.982
C 1.131 -2.334 1.746
H -3.055 -0.701 -2.244
H -2.057 1.867 -0.895
N 0.497 1.629 -0.589
C 1.737 1.968 -0.140
C 0.815 -0.418 0.611
C -1.918 0.928 -1.429
N 2.543 1.277 0.619
O -1.149 0.036 -0.600
C 2.404 -1.864 2.149
H -1.353 1.138 -2.335
C 0.043 0.460 -0.221
H -3.849 0.876 -2.333
C -3.224 0.234 -1.715
H 3.030 -2.483 2.780
C 2.077 0.057 1.006
N 2.884 -0.695 1.795

Vibrational wavenumbers, cm⁻¹: 58, 96, 128, 129, 189, 248, 281, 314, 342, 451, 474, 507, 532, 568, 629, 641, 729, 774, 817, 859, 869, 883, 892, 949, 994, 1001, 1040, 1060, 1135, 1151, 1180, 1186, 1238, 1304, 1306, 1332, 1375, 1392, 1414, 1430, 1444, 1495, 1499, 1506, 1514, 1535, 1600, 1611, 1629, 3054, 3069, 3114, 3136, 3145, 3169, 3187, 3192
Zero-point energy: 101.2 kcal/mol
Entropy at 298.15 K (vibrations below 60 cm^-1 counted as 60): 421.3 J/(mol K)
Rotational constants (GHz): 1.588, 0.604, 0.440

CCOc1ncnnc1CCCc1cccc(C(F)F)c1, C15H17F2N3O:

38
CCOc1ncnnc1CCCc1cccc(C(F)F)c1 C15H17F2N3O
F -1.962 4.132 -0.517
O 1.871 -0.179 0.179
F 0.138 3.558 -0.577
H 1.774 -2.525 1.641
H 3.198 0.851 -1.025
H 0.393 -0.630 2.244
C -0.094 -1.603 2.170
C -1.684 -0.422 0.571
H 1.945 2.088 1.486
C 2.792 1.904 0.826
H 1.578 1.542 -0.926
H -2.144 -1.080 2.537
H 3.163 2.865 0.474
C -1.450 1.850 -0.245
C 2.370 1.068 -0.352
C -1.905 1.463 -1.505
H -0.101 -2.030 3.174
H -1.949 -2.381 1.377
C 0.629 -1.644 -2.720
C -1.540 -1.419 1.693
N 0.146 -3.048 -0.995
H 0.365 -3.554 1.366
N 0.084 -2.769 -2.314
N 1.261 -0.722 -1.968
H -2.418 -1.826 -0.869
C -1.342 0.918 0.778
H 0.565 -1.443 -3.781
H 3.578 1.412 1.395
C -2.259 0.139 -1.717
C 0.725 -2.198 -0.174
C -1.060 3.268 0.017
H -1.987 2.194 -2.297
H -0.961 3.491 1.079
H -2.617 -0.176 -2.687
C 1.299 -1.003 -0.691
C -2.153 -0.793 -0.686
H -0.990 1.236 1.753
C 0.742 -2.535 1.284

Vibrational wavenumbers, cm⁻¹: 18, 28, 46, 57, 72, 74, 93, 130, 136, 148, 161, 178, 223, 249, 261, 298, 315, 326, 347, 354, 388, 408, 466, 481, 501, 530, 564, 580, 620, 633, 646, 674, 716, 768, 788, 805, 820, 823, 856, 880, 888, 905, 926, 939, 965, 972, 987, 1004, 1016, 1032, 1058, 1064, 1076, 1082, 1109, 1132, 1138, 1163, 1186, 1186, 1195, 1214, 1234, 1258, 1279, 1298, 1307, 1325, 1328, 1348, 1366, 1376, 1377, 1386, 1394, 1412, 1418, 1429, 1475, 1477, 1488, 1492, 1494, 1497, 1504, 1526, 1528, 1581, 1614, 1640, 1662, 3035, 3045, 3050, 3052, 3074, 3082, 3093, 3095, 3110, 3122, 3135, 3145, 3152, 3181, 3194, 3201, 3208
Zero-point energy: 191.8 kcal/mol
Entropy at 298.15 K (vibrations below 60 cm^-1 counted as 60): 595.8 J/(mol K)
Rotational constants (GHz): 0.445, 0.264, 0.242